# Calculated bonds broken and formed (gas phase, 298.15 K, bond dissociation enthalpies in kcal/mol, ±0.5 kcal/mol)

COC(CSC)OC + chlorine (ClCl) -> COC(Cl)OC + CSCCl; broken C-C in COC(CSC)OC 80.7, Cl-Cl in chlorine (ClCl) 57.8; formed C-Cl in COC(Cl)OC 85.8, C-Cl in CSCCl 76.0; ΔH 138.5 - 161.8 = -23.3 kcal/mol

C#CCC(F)(F)F + ammonia (N) -> NC(F)(F)F + propyne (C#CC); broken C-C in C#CCC(F)(F)F 87.5, N-H in ammonia (N) 107.2; formed C-N in NC(F)(F)F 104.3, C-H in propyne (C#CC) 91.5; ΔH 194.7 - 195.8 = -1.1 kcal/mol

CS(=O)(=O)C1CSCS1 + chloromethane (CCl) -> methane (C) + O=S(=O)(CCl)C1CSCS1; broken H-C in CS(=O)(=O)C1CSCS1 103.6, C-Cl in chloromethane (CCl) 83.6; formed H-C in methane (C) 104.7, C-Cl in O=S(=O)(CCl)C1CSCS1 81.2; ΔH 187.2 - 185.9 = 1.3 kcal/mol

CC1COC(O)C1 + hydrogen fluoride (F) -> OC1CC(CF)CO1 + hydrogen ([H][H]); broken C-H in CC1COC(O)C1 101.3, F-H in hydrogen fluoride (F) 136.3; formed C-F in OC1CC(CF)CO1 113.0, H-H in hydrogen ([H][H]) 104.1; ΔH 237.6 - 217.1 = 20.5 kcal/mol